# Proton affinities (computed, isolated molecules, 298.15 K, ±2 kJ/mol)

## O=C(O)c1c[nH]c2cc(F)ccc12

{"ion_formed": "OC(=[OH+])c1c[nH]c2cc(F)ccc12", "atom": "O", "proton_affinity_kj_per_mol": 858}

## O=C(O)c1c[nH]c2cc([N+](=O)[O-])ccc12

{"ion_formed": "O=[N+]([O-])c1ccc2c(C(O)=[OH+])c[nH]c2c1", "atom": "O", "proton_affinity_kj_per_mol": 833}